## Calculated geometry and vibrations (isolated molecules, Å, at the energy minimum)

### NS(=O)(=O)c1cccc(O[C@H]2CCCN[C@@H]2Br)c1, C11H15BrN2O3S

Harmonic vibrations (cm^-1): 20, 24, 44, 58, 106, 117, 124, 145, 161, 191, 212, 249, 264, 289, 305, 325, 336, 375, 405, 448, 455, 500, 506, 533, 553, 611, 616, 620, 638, 650, 701, 713, 743, 801, 833, 869, 901, 906, 908, 919, 924, 957, 996, 1000, 1012, 1071, 1089, 1097, 1099, 1110, 1124, 1146, 1170, 1193, 1197, 1208, 1245, 1264, 1276, 1295, 1322, 1339, 1350, 1353, 1364, 1390, 1409, 1413, 1448, 1476, 1499, 1501, 1514, 1520, 1526, 1589, 1629, 1647, 3027, 3061, 3065, 3081, 3084, 3114, 3121, 3162, 3193, 3206, 3217, 3222, 3543, 3589, 3660
Zero-point energy: 7.147 eV
Entropy at 298.15 K (vibrations below 60 cm^-1 counted as 60): 565.5 J/(mol K)
Rotational constants (GHz): 0.712, 0.126, 0.114

33
C11H15BrN2O3S
S 3.285 1.717 -2.893
H -1.980 -0.845 4.555
C 1.443 -0.278 -3.173
H 1.792 -0.351 -4.192
H 5.219 1.364 -1.859
C -0.838 -0.637 1.320
O 3.191 1.771 -4.316
H -3.657 1.123 1.293
H -0.013 -1.837 -3.336
N -2.878 0.631 1.702
C -2.061 -0.863 3.470
H 0.088 -1.049 3.207
C 1.544 0.823 -1.012
C -0.743 -0.459 2.825
H -2.144 0.275 -0.173
O 0.167 0.197 0.755
H -0.825 -1.622 -1.043
H -4.132 -0.443 3.016
H 5.149 0.602 -3.361
N 4.647 0.871 -2.528
Br -3.294 -1.906 0.320
C -0.026 -0.977 -1.379
H -0.656 -1.675 1.042
H -3.255 0.926 3.714
C -2.215 -0.186 0.805
H 1.960 1.581 -0.365
C 0.533 -0.015 -0.540
C 1.987 0.673 -2.314
C -3.175 0.085 3.026
C 0.435 -1.096 -2.690
O 3.291 2.893 -2.084
H -0.529 0.591 3.025
H -2.309 -1.885 3.180

### NS(=O)(=O)c1cccc(Oc2ccc[nH]2)c1[N+](=O)[O-], C10H9N3O5S

Harmonic vibrations (cm^-1): 10, 37, 64, 76, 84, 95, 146, 160, 172, 214, 249, 273, 281, 327, 354, 398, 413, 430, 462, 473, 491, 502, 566, 586, 605, 606, 630, 646, 674, 715, 722, 740, 749, 774, 811, 816, 864, 878, 889, 893, 931, 933, 1004, 1005, 1040, 1083, 1104, 1106, 1140, 1152, 1178, 1205, 1233, 1269, 1285, 1302, 1327, 1399, 1436, 1441, 1478, 1483, 1497, 1516, 1589, 1610, 1622, 1629, 1649, 3199, 3212, 3226, 3258, 3271, 3284, 3515, 3644, 3676
Zero-point energy: 5.381 eV
Entropy at 298.15 K (vibrations below 60 cm^-1 counted as 60): 543.8 J/(mol K)
Rotational constants (GHz): 0.868, 0.204, 0.182

28
C10H9N3O5S
N 3.879 -0.166 2.296
C -4.433 -0.640 -1.130
C -0.232 -0.098 0.028
H -3.356 -1.951 0.354
C -3.428 -1.030 -0.196
C -2.551 0.016 -0.128
H 4.163 -1.119 2.122
H -5.287 -1.219 -1.429
C 0.911 0.384 0.656
O 3.381 2.035 1.333
C -4.120 0.616 -1.584
N 0.722 1.215 1.851
H 3.117 -0.066 2.955
O 0.168 2.283 1.701
H -2.514 1.907 -1.043
S 3.662 0.698 0.941
O 4.735 0.362 0.069
C 2.301 -0.679 -0.986
C -0.106 -0.864 -1.126
H -4.625 1.261 -2.280
H 3.287 -0.879 -1.375
O -1.424 0.192 0.626
N -2.957 1.009 -0.969
H -0.998 -1.234 -1.612
C 1.157 -1.143 -1.628
O 1.118 0.756 2.917
H 1.251 -1.730 -2.529
C 2.180 0.084 0.168